Bond dissociation enthalpies (computed, isolated molecules, 298.15 K, some bonds left out, ±0.5 kcal/mol):

**CC(O)S(C)(=O)=O**

bond: radicals formed; bond dissociation enthalpy (kcal/mol)
C-S: C[CH]O + C[S](=O)=O; 69.5
C-S: CC(O)[S](=O)=O + [CH3] (methyl radical); 71.0
C-C: [CH3] (methyl radical) + CS(=O)(=O)[CH]O; 86.7
C-H: C[C](O)S(C)(=O)=O + [H] (hydrogen atom); 92.3
C-O: C[CH]S(C)(=O)=O + [OH] (hydroxyl radical); 97.1
C-H: [CH2]C(O)S(C)(=O)=O + [H] (hydrogen atom); 101.6
C-H: [CH2]S(=O)(=O)C(C)O + [H] (hydrogen atom); 104.6
O-H: CC([O])S(C)(=O)=O + [H] (hydrogen atom); 110.3

**N#CN(C(=O)O)C1CO1**

C-N: N#C[N]C1CO1 + O=[C]O; 83.7
C-N: N#C[N]C(=O)O + [CH]1CO1; 93.2
C-H: N#CN(C(=O)O)C1[CH]O1 + [H] (hydrogen atom); 104.0
C-H: N#CN([C]1CO1)C(=O)O + [H] (hydrogen atom); 106.3
C-O: N#CN([C]=O)C1CO1 + [OH] (hydroxyl radical); 110.9
C-N: [C]#N + O=C(O)[N]C1CO1; 111.7
O-H: N#CN(C([O])=O)C1CO1 + [H] (hydrogen atom); 112.6

**NC1CCN(S)C1**

N-S: NC1CC[N]C1 + [SH] (sulfanyl radical); 59.8
S-H: NC1CCN([S])C1 + [H] (hydrogen atom); 69.1
C-N: [NH2] (amino radical) + SN1C[CH]CC1; 84.8
C-H: N[C]1CCN(S)C1 + [H] (hydrogen atom); 91.8
C-H: NC1[CH]N(S)CC1 + [H] (hydrogen atom); 91.9
C-H: NC1C[CH]N(S)C1 + [H] (hydrogen atom); 92.4
C-H: NC1[CH]CN(S)C1 + [H] (hydrogen atom); 98.5
N-H: [NH]C1CCN(S)C1 + [H] (hydrogen atom); 100.3

**NCc1cc(N)cs1**

C-N: [NH2] (amino radical) + [CH2]c1cc(N)cs1; 70.0
C-H: N[CH]c1cc(N)cs1 + [H] (hydrogen atom); 79.1
N-H: [NH]c1csc(CN)c1 + [H] (hydrogen atom); 87.5
C-C: [CH2]N + Nc1c[c]sc1; 100.3
N-H: [NH]Cc1cc(N)cs1 + [H] (hydrogen atom); 100.8
C-N: NCc1c[c]cs1 + [NH2] (amino radical); 104.1
C-H: NCc1[c]c(N)cs1 + [H] (hydrogen atom); 115.2
C-H: NCc1cc(N)[c]s1 + [H] (hydrogen atom); 118.3

**NNC1CCNC1**

N-N: [NH2] (amino radical) + [NH]C1CCNC1; 64.4
C-N: [NH]N + [CH]1CCNC1; 66.3
N-H: N[N]C1CCNC1 + [H] (hydrogen atom); 79.2
N-H: [NH]NC1CCNC1 + [H] (hydrogen atom); 80.9
C-H: NNC1C[CH]NC1 + [H] (hydrogen atom); 91.7
C-H: NNC1[CH]NCC1 + [H] (hydrogen atom); 92.6
C-H: NN[C]1CCNC1 + [H] (hydrogen atom); 92.6
N-H: NNC1CC[N]C1 + [H] (hydrogen atom); 93.1
C-H: NNC1[CH]CNC1 + [H] (hydrogen atom); 98.5

**NC1([N+](=O)[O-])CC1Br**

C-Br: NC1([N+](=O)[O-])[CH]C1 + [Br] (bromine atom); 76.1
N-H: [NH]C1([N+](=O)[O-])CC1Br + [H] (hydrogen atom); 99.4
C-N: [NH2] (amino radical) + O=[N+]([O-])[C]1CC1Br; 102.8
C-H: NC1([N+](=O)[O-])C[C]1Br + [H] (hydrogen atom); 106.7
C-H: NC1([N+](=O)[O-])[CH]C1Br + [H] (hydrogen atom); 110.4

**CCc1csc(CN)n1**

C-N: [CH2]c1nc(CC)cs1 + [NH2] (amino radical); 72.3
C-H: CCc1csc([CH]N)n1 + [H] (hydrogen atom); 76.7
C-C: [CH3] (methyl radical) + [CH2]c1csc(CN)n1; 78.2
C-H: C[CH]c1csc(CN)n1 + [H] (hydrogen atom); 87.7
C-C: CCc1cs[c]n1 + [CH2]N; 96.1
N-H: CCc1csc(C[NH])n1 + [H] (hydrogen atom); 100.5
C-H: [CH2]Cc1csc(CN)n1 + [H] (hydrogen atom); 102.0
C-C: [CH2]C (ethyl radical) + NCc1n[c]cs1; 105.7
C-H: CCc1[c]sc(CN)n1 + [H] (hydrogen atom); 118.0

**O=CCS(=O)(=O)NCO**

C-S: [CH2]C=O + O=[S](=O)NCO; 66.9
N-S: O=CC[S](=O)=O + [NH]CO; 78.2
C-C: [CH]=O (formyl radical) + [CH2]S(=O)(=O)NCO; 83.0
C-H: O=[C]CS(=O)(=O)NCO + [H] (hydrogen atom); 90.7
C-N: [NH]S(=O)(=O)CC=O + [CH2]O; 92.8
C-O: [CH2]NS(=O)(=O)CC=O + [OH] (hydroxyl radical); 95.5
C-H: O=CCS(=O)(=O)N[CH]O + [H] (hydrogen atom); 95.6
C-H: O=C[CH]S(=O)(=O)NCO + [H] (hydrogen atom); 98.2
N-H: O=CCS(=O)(=O)[N]CO + [H] (hydrogen atom); 106.5
O-H: [O]CNS(=O)(=O)CC=O + [H] (hydrogen atom); 109.4